**Isomers, computed (isolated molecules, 298.15 K)**

**C6H8F2O4S (±0.2 kcal/mol)**

isomer                         ΔH relative to the lowest isomer listed (kcal/mol)
CS(=O)(=O)CC(=O)/C=C(\O)C(F)F  0.0
CS(=O)(=O)CC(=O)/C=C(/O)C(F)F  7.6

**C3H3FN2O3S (±0.5 kcal/mol)**

isomer                ΔH relative to the lowest isomer listed (kcal/mol)
NS(=O)(=O)c1ncc(F)o1  0.0
CS(=O)(=O)c1nc(F)no1  22.7

**C8H13NO2 (±0.2 kcal/mol)**

isomer                      ΔH relative to the lowest isomer listed (kcal/mol)
CN(C)CC(=O)/C=C/[C@@H]1CO1  0.0
CN(C)CC(=O)/C=C\[C@@H]1CO1  1.1

**C8H16O3 (±0.2 kcal/mol)**

isomer                     ΔH relative to the lowest isomer listed (kcal/mol)
CO[C@@H]1COCO[C@H]1C(C)C   0.0
CO[C@@H]1COCO[C@@H]1C(C)C  1.0

**C16H21ClF2O (±0.3 kcal/mol)**

isomer                                      ΔH relative to the lowest isomer listed (kcal/mol)
CC(C)(CCl)[C@H]1C[C@@H](OCc2ccccc2C(F)F)C1  0.0
CC(C)(CCl)[C@H]1C[C@H](OCc2ccccc2C(F)F)C1   1.1

**C12H16 (±0.2 kcal/mol)**

isomer               ΔH relative to the lowest isomer listed (kcal/mol)
CC(C)/C=C/Cc1ccccc1  0.0
CC(C)/C=C\Cc1ccccc1  1.3

**C10H12O2 (±0.2 kcal/mol)**

isomer                ΔH relative to the lowest isomer listed (kcal/mol)
C#CC/C=C/C(=O)OCCC=C  0.0
C#CC/C=C\C(=O)OCCC=C  2.0

**C12H16ClN3O2 (±0.3 kcal/mol)**

isomer                                         ΔH relative to the lowest isomer listed (kcal/mol)
NCc1ccccc1/N=N/[C@]1([C@@H](O)Cl)C[C@H](O)C1   0.0
NCc1ccccc1/N=N/[C@]1([C@@H](O)Cl)C[C@@H](O)C1  2.1